## Calculated vibrations (isolated molecules, harmonic)

### CC(=O)c1noc(C(=O)O)n1, C5H4N2O4

Frequencies (harmonic, cm-1): 42, 75, 111, 116, 131, 228, 254, 312, 436, 488, 547, 549, 615, 638, 646, 734, 748, 810, 951, 973, 1012, 1032, 1051, 1172, 1196, 1311, 1382, 1407, 1439, 1470, 1479, 1510, 1605, 1781, 1863, 3056, 3128, 3176, 3714
Zero-point energy: 61.7 kcal/mol
Entropy at 298.15 K (vibrations below 60 cm^-1 counted as 60): 415.0 J/(mol K)
Rotational constants (GHz): 3.059, 0.636, 0.529

### CC(=O)c1noc(/C=C\[C@H]2CCC[C@@H](C#N)C2)n1, C13H15N3O2

Frequencies (harmonic, cm-1): 28, 34, 46, 57, 88, 102, 113, 135, 161, 179, 195, 258, 270, 286, 337, 366, 381, 399, 440, 496, 509, 536, 555, 588, 613, 653, 676, 712, 735, 764, 784, 815, 849, 858, 898, 921, 952, 964, 973, 979, 1004, 1007, 1025, 1050, 1054, 1065, 1095, 1113, 1134, 1149, 1184, 1197, 1228, 1255, 1270, 1297, 1309, 1324, 1353, 1364, 1371, 1389, 1390, 1391, 1404, 1431, 1461, 1471, 1478, 1483, 1489, 1499, 1507, 1516, 1605, 1684, 1775, 2284, 3028, 3035, 3040, 3047, 3056, 3065, 3078, 3080, 3088, 3098, 3115, 3128, 3168, 3174, 3206
Zero-point energy: 167.6 kcal/mol
Entropy at 298.15 K (vibrations below 60 cm^-1 counted as 60): 549.8 J/(mol K)
Rotational constants (GHz): 0.846, 0.214, 0.198

### CC(=O)c1noc(N)c1C(C)(C)C, C9H14N2O2

Frequencies (harmonic, cm-1): 21, 95, 105, 121, 171, 179, 224, 236, 266, 271, 276, 310, 332, 353, 373, 392, 396, 461, 467, 571, 573, 593, 611, 631, 687, 753, 784, 849, 950, 953, 961, 966, 998, 1021, 1049, 1058, 1061, 1069, 1167, 1190, 1252, 1260, 1321, 1365, 1395, 1398, 1399, 1427, 1457, 1470, 1477, 1484, 1500, 1503, 1504, 1517, 1523, 1542, 1635, 1674, 1757, 3020, 3030, 3034, 3061, 3096, 3099, 3102, 3115, 3136, 3153, 3159, 3170, 3582, 3700
Zero-point energy: 141.3 kcal/mol
Entropy at 298.15 K (vibrations below 60 cm^-1 counted as 60): 473.8 J/(mol K)
Rotational constants (GHz): 1.041, 0.769, 0.492